Bonds broken and formed, calculated (isolated molecules, 298.15 K, bond dissociation enthalpies in kcal/mol, ±0.5 kcal/mol)

CC#CC1C=C1C(N)=O + O → CC#CO + NC(=O)C1=CC1: ΔH 23.7 kcal/mol
  broken: C-C in CC#CC1C=C1C(N)=O 125.2, O-H in O 118.6
  formed: C-O in CC#CO 120.5, C-H in NC(=O)C1=CC1 99.6